Calculated interaction energies (gas phase, molecules kept rigid in the shapes that they have in contact, zero with the same shapes far apart, machine-learned potential, ±0.004 eV)

**O=C=CC[SiH3] and C1CCOC1, Si···C**

| distance (Å) | interaction energy (eV) |
| --- | --- |
| 3.44 | -0.113 |
| 3.64 | -0.211 |
| 3.84 | -0.234 |
| 4.04 | -0.221 |
| 4.24 | -0.193 |
| 4.54 | -0.148 |
| 4.84 | -0.109 |
| 5.34 | -0.064 |
| 5.84 | -0.037 |
| 6.84 | -0.013 |
| 7.84 | -0.005 |
| 9.84 | -0.001 |

**N and NN, N···N**

| distance (Å) | interaction energy (eV) |
| --- | --- |
| 2.67 | -0.074 |
| 2.87 | -0.202 |
| 3.07 | -0.230 |
| 3.27 | -0.215 |
| 3.47 | -0.185 |
| 3.77 | -0.137 |
| 4.07 | -0.098 |
| 4.57 | -0.056 |
| 5.07 | -0.032 |
| 6.07 | -0.012 |
| 7.07 | -0.005 |
| 9.07 | -0.002 |

**O=C(O)CO[SiH3] and Oc1ccccc1, O···H**

| distance (Å) | interaction energy (eV) |
| --- | --- |
| 1.47 | -0.192 |
| 1.67 | -0.398 |
| 1.87 | -0.443 |
| 2.07 | -0.418 |
| 2.27 | -0.368 |
| 2.57 | -0.287 |
| 2.87 | -0.218 |
| 3.37 | -0.137 |
| 3.87 | -0.088 |
| 4.87 | -0.039 |
| 5.87 | -0.020 |
| 7.87 | -0.007 |

**O=C1CCCC1 and c1cc[nH]c1, O···H**

| distance (Å) | interaction energy (eV) |
| --- | --- |
| 1.61 | -0.135 |
| 1.81 | -0.292 |
| 2.01 | -0.326 |
| 2.21 | -0.308 |
| 2.41 | -0.271 |
| 2.71 | -0.211 |
| 3.01 | -0.161 |
| 3.51 | -0.103 |
| 4.01 | -0.067 |
| 5.01 | -0.032 |
| 6.01 | -0.018 |
| 8.01 | -0.007 |

**O=CCF and c1ccncc1, C···N**

| distance (Å) | interaction energy (eV) |
| --- | --- |
| 2.26 | -0.139 |
| 2.46 | -0.249 |
| 2.66 | -0.275 |
| 2.86 | -0.261 |
| 3.06 | -0.229 |
| 3.36 | -0.175 |
| 3.66 | -0.129 |
| 4.16 | -0.076 |
| 4.66 | -0.046 |
| 5.66 | -0.018 |
| 6.66 | -0.008 |
| 8.66 | -0.003 |

**Cl[C@@H]1CCN1 and c1ccsc1, Cl···S**

| distance (Å) | interaction energy (eV) |
| --- | --- |
| 3.58 | -0.110 |
| 3.78 | -0.171 |
| 3.98 | -0.185 |
| 4.18 | -0.176 |
| 4.38 | -0.157 |
| 4.68 | -0.125 |
| 4.98 | -0.096 |
| 5.48 | -0.060 |
| 5.98 | -0.038 |
| 6.98 | -0.015 |
| 7.98 | -0.007 |
| 9.98 | -0.002 |